Geometry and vibrations, calculated (gas phase, Å, at the energy minimum)

**CC(C)c1nc(Cc2ccccc2)co1, C13H15NO**

30
CC(C)c1nc(Cc2ccccc2)co1 C13H15NO
C -3.4226 2.3809 -1.1526
C -3.3976 1.0717 -0.3660
C -4.0076 1.2536 1.0231
C -2.0106 0.5386 -0.2675
N -1.5532 -0.5942 -0.6905
C -0.2027 -0.5861 -0.3386
C 0.6967 -1.7340 -0.6575
C 2.1045 -1.4969 -0.1823
C 3.0343 -0.8640 -1.0058
C 4.3217 -0.5982 -0.5517
C 4.6948 -0.9627 0.7374
C 3.7751 -1.5956 1.5666
C 2.4888 -1.8587 1.1080
C 0.0713 0.5777 0.2875
O -1.0831 1.3158 0.3428
H -4.4474 2.7365 -1.2530
H -3.0043 2.2505 -2.1494
H -2.8451 3.1467 -0.6358
H -3.9585 0.3117 -0.9096
H -5.0292 1.6213 0.9369
H -3.4322 1.9776 1.5993
H -4.0248 0.3136 1.5724
H 0.2885 -2.6368 -0.1998
H 0.6842 -1.8985 -1.7364
H 2.7456 -0.5780 -2.0093
H 5.0319 -0.1091 -1.2035
H 5.6952 -0.7587 1.0920
H 4.0591 -1.8860 2.5685
H 1.7743 -2.3505 1.7559
H 0.9530 1.0117 0.7189

Vibrational wavenumbers, cm⁻¹: 21, 28, 34, 54, 121, 158, 223, 232, 235, 244, 271, 336, 356, 407, 411, 480, 506, 604, 628, 638, 650, 710, 715, 761, 774, 789, 837, 860, 901, 932, 939, 947, 964, 980, 988, 1005, 1010, 1020, 1050, 1070, 1100, 1135, 1140, 1172, 1197, 1198, 1198, 1224, 1235, 1253, 1333, 1345, 1350, 1350, 1362, 1391, 1404, 1424, 1488, 1488, 1496, 1499, 1511, 1518, 1534, 1626, 1633, 1643, 1655, 3040, 3041, 3043, 3080, 3084, 3119, 3122, 3123, 3126, 3171, 3172, 3186, 3195, 3206, 3298
Zero-point energy: 662.7 kJ/mol
Entropy at 298.15 K (vibrations below 60 cm^-1 counted as 60): 490.9 J/(mol K)
Rotational constants (GHz): 1.859, 0.251, 0.249

**O=C[C@H](/C=C/C(=O)O)C1CCC1, C9H12O3**

24
O=C[C@H](/C=C/C(=O)O)C1CCC1 C9H12O3
O -2.1735 1.0828 1.8727
C -1.9973 1.0223 0.6821
C -0.7017 0.5640 0.0354
C -0.9658 -0.7270 -0.6793
C -0.9121 -0.8746 -2.0055
C -1.1610 -2.1534 -2.6952
O -1.1026 -2.2933 -3.8913
O -1.4636 -3.1695 -1.8598
C 0.4181 0.4237 1.0475
C 1.8430 0.1422 0.5219
C 2.3794 1.0809 1.6257
C 0.9671 1.6989 1.7230
H -2.8036 1.2917 -0.0238
H -0.4374 1.3236 -0.7096
H -1.2080 -1.5852 -0.0623
H -0.6682 -0.0529 -2.6643
H -1.5995 -3.9411 -2.4227
H 0.1368 -0.3061 1.8079
H 1.9808 0.5800 -0.4681
H 2.1889 -0.8887 0.5035
H 2.6291 0.5259 2.5281
H 3.2066 1.7391 1.3728
H 0.8686 2.5593 1.0586
H 0.5758 1.9576 2.7026

Vibrational wavenumbers, cm⁻¹: 30, 49, 67, 75, 120, 139, 154, 161, 263, 292, 326, 385, 433, 553, 576, 597, 621, 702, 732, 784, 810, 881, 896, 910, 921, 938, 964, 986, 1009, 1028, 1065, 1101, 1144, 1171, 1201, 1209, 1224, 1251, 1259, 1261, 1273, 1289, 1305, 1324, 1332, 1395, 1396, 1421, 1484, 1491, 1518, 1688, 1776, 1802, 2928, 3015, 3050, 3052, 3072, 3072, 3117, 3128, 3139, 3168, 3200, 3784
Zero-point energy: 517.4 kJ/mol
Entropy at 298.15 K (vibrations below 60 cm^-1 counted as 60): 468.2 J/(mol K)
Rotational constants (GHz): 1.494, 0.460, 0.386

**CCO[C@H]1[C@H](/C=N\O)[C@@]2(SCC(=O)O)NCSC[C@H]2S[C@H]1[N+](=O)[O-], C12H19N3O6S3**

43
CCO[C@H]1[C@H](/C=N\O)[C@@]2(SCC(=O)O)NCSC[C@H]2S[C@H]1[N+](=O)[O-] C12H19N3O6S3
C -3.8973 2.0318 -2.2446
C -3.3735 1.0116 -1.2659
O -1.9854 1.2737 -1.0753
C -1.3084 0.3026 -0.3164
C 0.1808 0.4714 -0.6295
C 0.3201 0.3571 -2.1231
N 0.9883 1.1049 -2.9101
O 1.6579 2.1302 -2.2257
C 1.1025 -0.5536 0.1007
S 0.5346 -2.2208 -0.4576
C 1.7247 -3.2992 0.3779
C 1.1147 -3.9059 1.6109
O 1.1926 -3.4555 2.7248
O 0.4346 -5.0306 1.3246
N 2.4982 -0.4613 -0.3059
C 3.2508 0.7144 0.1161
S 3.4880 0.7203 1.8952
C 1.7189 0.7945 2.2315
C 1.0069 -0.4207 1.6361
S -0.6902 -0.5730 2.2666
C -1.6808 0.4194 1.1632
N -1.7566 1.8865 1.5391
O -0.7400 2.5550 1.4764
O -2.8569 2.3032 1.8633
H -3.3705 1.9529 -3.1932
H -3.7566 3.0359 -1.8504
H -4.9601 1.8717 -2.4180
H -3.4956 -0.0067 -1.6508
H -3.9064 1.0875 -0.3140
H -1.6264 -0.7035 -0.6173
H 0.4874 1.4710 -0.3233
H -0.2061 -0.4387 -2.6369
H 2.0371 2.6383 -2.9464
H 1.9965 -4.0783 -0.3290
H 2.5970 -2.6992 0.6288
H 0.0391 -5.3303 2.1533
H 2.5456 -0.5557 -1.3146
H 4.2341 0.6607 -0.3455
H 2.7838 1.6582 -0.1736
H 1.3133 1.7304 1.8577
H 1.5913 0.7790 3.3121
H 1.4731 -1.3056 2.0724
H -2.7008 0.0765 1.3165

Vibrational wavenumbers, cm⁻¹: 26, 34, 40, 49, 52, 66, 70, 79, 90, 114, 126, 131, 154, 162, 169, 184, 203, 227, 229, 245, 252, 257, 262, 316, 322, 331, 369, 374, 391, 406, 427, 453, 462, 486, 512, 553, 558, 569, 589, 616, 668, 694, 703, 714, 724, 751, 787, 794, 813, 830, 848, 863, 876, 887, 894, 899, 906, 916, 927, 961, 986, 1009, 1049, 1057, 1077, 1104, 1126, 1133, 1136, 1148, 1163, 1182, 1193, 1213, 1223, 1234, 1251, 1257, 1269, 1280, 1297, 1305, 1310, 1317, 1329, 1346, 1351, 1378, 1390, 1393, 1399, 1408, 1413, 1444, 1473, 1478, 1482, 1493, 1499, 1509, 1530, 1619, 1710, 1809, 2999, 3002, 3040, 3049, 3053, 3080, 3082, 3087, 3107, 3120, 3123, 3134, 3141, 3152, 3153, 3172, 3500, 3768, 3840
Zero-point energy: 872.0 kJ/mol
Entropy at 298.15 K (vibrations below 60 cm^-1 counted as 60): 705.9 J/(mol K)
Rotational constants (GHz): 0.249, 0.163, 0.150

**CC#C/C=C\C(=O)OC, C7H8O2**

17
CC#C/C=C\C(=O)OC C7H8O2
C -2.6116 2.6608 0.1661
C -2.0687 1.4252 -0.3817
C -1.5725 0.4060 -0.8009
C -1.0589 -0.7966 -1.3496
C 0.0849 -1.4113 -1.0036
C 1.0091 -0.9124 0.0315
O 0.8731 0.0791 0.7026
O 2.0699 -1.7394 0.1372
C 3.0274 -1.3378 1.1202
H -2.7193 3.4111 -0.6152
H -1.9530 3.0566 0.9366
H -3.5925 2.4874 0.6052
H -1.6595 -1.2570 -2.1247
H 0.3700 -2.3275 -1.4981
H 3.4190 -0.3514 0.8856
H 2.5687 -1.3104 2.1053
H 3.8138 -2.0825 1.0834

Vibrational wavenumbers, cm⁻¹: 28, 39, 64, 126, 158, 182, 194, 275, 337, 343, 398, 442, 584, 695, 728, 805, 831, 954, 992, 1043, 1053, 1056, 1153, 1186, 1215, 1229, 1260, 1416, 1443, 1480, 1488, 1491, 1496, 1508, 1662, 1784, 2296, 3048, 3064, 3122, 3127, 3144, 3165, 3179, 3216
Zero-point energy: 349.9 kJ/mol
Entropy at 298.15 K (vibrations below 60 cm^-1 counted as 60): 423.4 J/(mol K)
Rotational constants (GHz): 3.755, 0.781, 0.652

**Nc1ccc(C2=CCC[C@H]2C2CC2)cc1, C14H17N**

32
Nc1ccc(C2=CCC[C@H]2C2CC2)cc1 C14H17N
N 4.9356 0.7146 -0.0725
C 3.6139 0.2633 -0.0280
C 3.1050 -0.3354 1.1268
C 1.7759 -0.7211 1.1932
C 0.9029 -0.5305 0.1166
C -0.4964 -0.9732 0.1825
C -0.9741 -1.9878 0.9187
C -2.4665 -2.1272 0.8028
C -2.7852 -1.2642 -0.4292
C -1.6309 -0.2489 -0.5226
C -1.9454 1.0562 0.1728
C -1.2574 2.3214 -0.2471
C -2.7161 2.1160 -0.5611
C 1.4218 0.0800 -1.0281
C 2.7521 0.4681 -1.1053
H 5.3135 0.7913 -1.0018
H 5.5624 0.2132 0.5344
H 3.7529 -0.4809 1.9819
H 1.3999 -1.1630 2.1060
H -0.3683 -2.6268 1.5469
H -2.7874 -3.1615 0.6782
H -2.9608 -1.7503 1.7034
H -3.7562 -0.7735 -0.3753
H -2.7760 -1.8984 -1.3161
H -1.3942 -0.0246 -1.5665
H -2.1548 0.9585 1.2316
H -0.5546 2.2555 -1.0644
H -0.9965 3.0402 0.5142
H -3.4412 2.6980 -0.0132
H -2.9811 1.9094 -1.5885
H 0.7816 0.2440 -1.8842
H 3.1257 0.9377 -2.0064

Vibrational wavenumbers, cm⁻¹: 36, 54, 69, 101, 132, 147, 214, 269, 273, 284, 291, 329, 371, 416, 417, 486, 510, 601, 615, 636, 650, 674, 739, 766, 813, 820, 828, 833, 838, 849, 872, 886, 928, 947, 952, 958, 972, 995, 1018, 1034, 1043, 1050, 1071, 1080, 1092, 1130, 1136, 1145, 1198, 1200, 1206, 1223, 1233, 1262, 1288, 1296, 1306, 1316, 1325, 1338, 1353, 1367, 1422, 1465, 1473, 1487, 1505, 1516, 1556, 1623, 1654, 1671, 1676, 3017, 3028, 3054, 3077, 3106, 3138, 3142, 3149, 3169, 3169, 3186, 3191, 3192, 3225, 3239, 3567, 3669
Zero-point energy: 727.6 kJ/mol
Entropy at 298.15 K (vibrations below 60 cm^-1 counted as 60): 483.6 J/(mol K)
Rotational constants (GHz): 1.107, 0.369, 0.305

**CC(=O)C[C@H](O)c1ccncc1, C9H11NO2**

23
CC(=O)C[C@H](O)c1ccncc1 C9H11NO2
C 1.7914 0.5037 -3.2383
C 0.4822 0.2974 -2.5290
O -0.5662 0.2056 -3.1368
C 0.5308 0.2191 -1.0192
C -0.8138 -0.1572 -0.4008
O -1.7904 0.8170 -0.6985
C -0.6817 -0.2770 1.0933
C -0.0205 -1.3641 1.6586
C 0.1218 -1.4266 3.0374
N -0.3447 -0.4956 3.8747
C -0.9820 0.5381 3.3217
C -1.1758 0.6951 1.9530
H 1.6256 0.5830 -4.3078
H 2.2744 1.4076 -2.8666
H 2.4621 -0.3292 -3.0262
H 1.3072 -0.4923 -0.7273
H 0.8448 1.1943 -0.6353
H -1.1193 -1.1296 -0.8023
H -1.8768 0.8073 -1.6583
H 0.3715 -2.1617 1.0402
H 0.6300 -2.2658 3.4948
H -1.3613 1.2825 4.0099
H -1.7093 1.5482 1.5628

Vibrational wavenumbers, cm⁻¹: 33, 48, 84, 89, 106, 202, 245, 261, 329, 384, 402, 452, 497, 549, 566, 591, 642, 677, 754, 810, 821, 849, 886, 897, 965, 983, 990, 1007, 1008, 1089, 1092, 1102, 1135, 1196, 1216, 1230, 1240, 1252, 1284, 1343, 1365, 1386, 1404, 1434, 1443, 1455, 1473, 1486, 1533, 1612, 1651, 1761, 3008, 3034, 3047, 3081, 3117, 3166, 3167, 3174, 3184, 3224, 3776
Zero-point energy: 492.2 kJ/mol
Entropy at 298.15 K (vibrations below 60 cm^-1 counted as 60): 445.9 J/(mol K)
Rotational constants (GHz): 2.364, 0.465, 0.423